A distorted molecule, calculated forces (eV/Å, ±0.009) and positions (Å). Atoms in the order of the SMILES, hydrogens last

# O=C[C@@H](O)/C=C\[C@H]1CO1

Energy above the relaxed shape: 7.860 eV

atom Fx Fy Fz x y z
O1 -4.710 21.463 9.718 -0.198 2.726 1.388
C2 8.360 -20.305 -7.433 -0.044 1.809 0.928
C3 -2.927 2.851 1.031 -1.055 0.735 0.739
O4 -7.020 -24.039 -12.169 -2.355 1.446 1.094
C5 -3.518 1.166 -9.365 -0.960 0.330 -0.582
C6 -0.558 1.933 3.756 -0.402 -0.649 -1.375
C7 5.921 -1.864 3.131 0.433 -1.609 -0.719
C8 -2.314 3.412 1.138 2.016 -1.446 -0.630
O9 0.353 0.808 -4.672 1.128 -1.347 0.736
H10 -1.831 -0.273 -0.965 1.121 1.465 0.851
H11 0.527 -1.822 2.536 -0.889 -0.099 1.299
H12 8.775 22.373 11.445 -2.097 2.062 1.409
H13 2.492 -2.424 2.402 -1.743 1.174 -1.368
H14 -0.488 0.320 -0.993 -0.425 -0.717 -2.425
H15 -0.909 -0.162 -0.794 0.259 -2.659 -0.557
H16 -2.060 -2.239 1.456 2.575 -0.440 -1.067
H17 -0.093 -1.199 -0.221 2.764 -2.180 -0.468

Bond to hydrogen, length, relaxed length, force on H away from its neighbour:
C2–H10 1.217 1.098 -1.614
C3–H11 1.018 1.092 2.973
O4–H12 0.738 0.968 26.613
C5–H13 1.394 1.083 -4.222
C6–H14 1.052 1.084 0.981
C7–H15 1.077 1.085 0.185
C8–H16 1.231 1.083 -3.282
C8–H17 1.060 1.081 0.731